Conformers of C=Cc1ccsc1N[C@H]1CC[C@H]2C[C@@H]3NC[C@H]3C[C@H]2C1, calculated (isolated molecules, atoms numbered as in the SMILES, hydrogens last, from a machine-learned potential, ±0.1 kcal/mol):

{"conformer": "1", "shape": "C1-C2-C3-C4 14°; S6-C7-N8-C9 -104°; C7-N8-C9-C10 61°; N8 on C9 axial; C13 on C12 equatorial; C18 on C19 axial; C11 on C12 axial; N15 on C14 equatorial; C16 on C17 equatorial; C20 on C19 equatorial", "energy_above_the_lowest_kcal_per_mol": 0.00}
{"conformer": "2", "shape": "C1-C2-C3-C4 -14°; S6-C7-N8-C9 104°; C7-N8-C9-C10 172°", "energy_above_the_lowest_kcal_per_mol": 0.41}
{"conformer": "3", "shape": "C1-C2-C3-C4 10°; S6-C7-N8-C9 -21°; C7-N8-C9-C10 167°", "energy_above_the_lowest_kcal_per_mol": 0.51}
{"conformer": "4", "shape": "C1-C2-C3-C4 13°; S6-C7-N8-C9 -100°; C7-N8-C9-C10 66°", "energy_above_the_lowest_kcal_per_mol": 0.99}
{"conformer": "5", "shape": "C1-C2-C3-C4 -1°; S6-C7-N8-C9 -101°; C7-N8-C9-C10 64°", "energy_above_the_lowest_kcal_per_mol": 2.18}